Distorted molecules: calculated positions (Å) and forces (meV/Å, ±9); atoms in the order of the SMILES, hydrogens last

C=CCO[C@H](C=C)[C@@H]1CO1:

Energy above the relaxed shape: 8646 meV

22
positions, forces
C -0.617 -2.827 -0.203 -1846 21581 4951
C -1.588 -1.898 -0.482 2266 -5098 -855
C -1.574 -0.515 -0.200 -2599 217 9630
O -0.402 0.178 0.540 -10398 -5494 3611
C 0.449 0.280 -0.354 8588 471 -1396
C 1.795 -0.007 0.382 4218 504 1242
C 1.833 -0.435 1.696 3911 -580 -920
C 0.464 1.630 -0.699 163 6079 -802
C -0.064 2.904 0.060 -1782 -7225 -1031
O -0.608 2.312 -1.230 -1851 631 920
H 0.139 -2.417 0.312 2970 522 1958
H -0.684 -3.601 -0.442 -1542 -20498 -6334
H -2.293 -2.346 -1.201 -467 1116 525
H -2.637 -0.325 0.617 3152 -246 -2387
H -1.777 -0.057 -1.012 -1158 4076 -5279
H 0.544 -0.308 -1.242 -935 -1057 -660
H 2.925 0.334 -0.046 -3421 -1195 616
H 3.040 -0.832 2.316 -4075 1606 -2117
H 0.931 -0.559 2.239 -441 -399 564
H 1.220 1.899 -1.273 4085 843 -2412
H 0.271 3.860 -0.081 956 1906 253
H -0.623 2.333 0.849 209 2240 -78

C1=C[C@H](c2cccs2)CO1:

Energy above the relaxed shape: 1702 meV

18
positions, forces
C 0.118 1.805 -1.721 2400 4532 78
C -0.498 1.807 -0.515 425 -1366 -1616
C -1.028 0.435 -0.341 -912 -2171 -724
C -0.258 -0.454 0.642 2095 3900 -1490
C 1.074 -0.192 0.960 -4982 -8003 4456
C 1.439 -1.251 2.010 4363 4825 -3288
C 0.501 -2.078 2.258 -2800 -3561 2261
S -0.947 -1.676 1.482 -1785 -1853 478
C -0.846 -0.112 -1.824 -450 1899 771
O 0.122 0.722 -2.504 -718 -33 997
H 0.775 2.703 -2.140 -1611 -2081 863
H -0.579 2.506 0.271 302 952 171
H -2.103 0.401 -0.069 502 59 -260
H 1.622 0.522 0.659 3831 4971 -2269
H 2.469 -1.364 2.341 -295 95 201
H 0.567 -2.924 2.956 -259 460 -503
H -1.718 -0.101 -2.412 -1505 624 -479
H -0.516 -1.057 -1.928 1398 -3249 354